Calculated bond lengths and angles (isolated molecules, atoms numbered as in the SMILES, hydrogens last)

COC[C@@H]1C[C@@H]1/C=C/CCO:

| bond | length (Å) |
| --- | --- |
| C1-O2 | 1.411 |
| O2-C3 | 1.418 |
| C3-C4 | 1.504 |
| C4-C5 | 1.505 |
| C5-C6 | 1.500 |
| C6-C7 | 1.480 |
| C7=C8 | 1.334 |
| C8-C9 | 1.497 |
| C9-C10 | 1.530 |
| C10-O11 | 1.410 |
| C6-C4 | 1.519 |
| C1-H12 | 1.086 |
| C1-H13 | 1.094 |
| C1-H14 | 1.092 |
| C3-H15 | 1.088 |
| C3-H16 | 1.096 |
| C4-H17 | 1.081 |
| C5-H18 | 1.079 |
| C5-H19 | 1.081 |
| C6-H20 | 1.082 |
| C7-H21 | 1.086 |
| C8-H22 | 1.086 |
| C9-H23 | 1.091 |
| C9-H24 | 1.092 |
| C10-H25 | 1.096 |
| C10-H26 | 1.089 |
| O11-H27 | 0.967 |

| angle | value (degrees) |
| --- | --- |
| C1-O2-C3 | 113.3 |
| O2-C3-C4 | 114.6 |
| C3-C4-C5 | 117.7 |
| C3-C4-C6 | 119.4 |
| C5-C4-C6 | 59.5 |
| C4-C5-C6 | 60.7 |
| C5-C6-C7 | 123.5 |
| C5-C6-C4 | 59.8 |
| C7-C6-C4 | 120.2 |
| C6-C7-C8 | 127.1 |
| C7-C8-C9 | 123.0 |
| C8-C9-C10 | 111.3 |
| C9-C10-O11 | 112.6 |

COC[C@@H]1C[C@@H]1/C=C\CCO:

| bond | length (Å) |
| --- | --- |
| C1-O2 | 1.416 |
| O2-C3 | 1.419 |
| C3-C4 | 1.501 |
| C4-C5 | 1.500 |
| C5-C6 | 1.506 |
| C6-C7 | 1.478 |
| C7=C8 | 1.338 |
| C8-C9 | 1.497 |
| C9-C10 | 1.528 |
| C10-O11 | 1.411 |
| C6-C4 | 1.515 |
| C1-H12 | 1.085 |
| C1-H13 | 1.092 |
| C1-H14 | 1.093 |
| C3-H15 | 1.089 |
| C3-H16 | 1.096 |
| C4-H17 | 1.081 |
| C5-H18 | 1.079 |
| C5-H19 | 1.082 |
| C6-H20 | 1.080 |
| C7-H21 | 1.084 |
| C8-H22 | 1.085 |
| C9-H23 | 1.092 |
| C9-H24 | 1.090 |
| C10-H25 | 1.089 |
| C10-H26 | 1.095 |
| O11-H27 | 0.967 |

| angle | value (degrees) |
| --- | --- |
| C1-O2-C3 | 112.6 |
| O2-C3-C4 | 113.0 |
| C3-C4-C5 | 119.7 |
| C3-C4-C6 | 119.5 |
| C5-C4-C6 | 59.9 |
| C4-C5-C6 | 60.5 |
| C5-C6-C7 | 119.3 |
| C5-C6-C4 | 59.5 |
| C7-C6-C4 | 120.2 |
| C6-C7-C8 | 125.8 |
| C7-C8-C9 | 126.2 |
| C8-C9-C10 | 111.1 |
| C9-C10-O11 | 112.4 |